Tautomeric equilibria (computed, isolated molecules, 298.15 K, machine-learned potential, ±2 kJ/mol):

| tautomer A | tautomer B | ΔH (A to B) (kJ/mol) | ΔG (A to B) (kJ/mol) |
| --- | --- | --- | --- |
| CC(C)CNC(O)=NCC(C)(C)C | CC(C)CNC(=O)NCC(C)(C)C | -66.8 | -69.1 |
| CC(C)CN=C(O)NCC(C)(C)C | CC(C)CNC(=O)NCC(C)(C)C | -69.7 | -72.5 |
| CC(C)CNC(O)=NC=C(N)O | CC(C)CNC(=O)NCC(N)=O | -152.6 | -151.6 |
| CC(C)CNC(O)=NCC(N)=O | CC(C)CNC(=O)NCC(N)=O | -57.4 | -59.4 |
| CC(C)CNC(=O)NCC(=N)O | CC(C)CNC(=O)NCC(N)=O | -47.7 | -49.7 |
| CC(C)CN=C(O)NCC(N)=O | CC(C)CNC(=O)NCC(N)=O | -71.9 | -71.6 |
| CC(C)CN=C(O)NC=CO | CC(C)CNC(=O)NCC=O | -84.7 | -88.9 |
| CC(C)CNC(=O)NC=CO | CC(C)CNC(=O)NCC=O | -17.7 | -20.4 |
| CC(C)CNC(O)=NCC=O | CC(C)CNC(=O)NCC=O | -67.5 | -70.2 |
| CC(C)CN=C(O)NCC=O | CC(C)CNC(=O)NCC=O | -72.1 | -74.1 |
| CC(C)CNC(O)=NCCc1ccccc1 | CC(C)CNC(=O)NCCc1ccccc1 | -66.6 | -70.3 |
| CC(C)CN=C(O)NCCc1ccccc1 | CC(C)CNC(=O)NCCc1ccccc1 | -71.1 | -73.8 |
| CC(C)CNC(O)=NCCl | CC(C)CNC(=O)NCCl | -61.0 | -60.9 |
| CC(C)CN=C(O)NCCl | CC(C)CNC(=O)NCCl | -71.3 | -70.9 |
| CC(C)CNC(O)=NCN(C)C | CC(C)CNC(=O)NCN(C)C | -58.4 | -59.4 |
| CC(C)CN=C(O)NCN(C)C | CC(C)CNC(=O)NCN(C)C | -71.9 | -73.6 |
| CC(C)CN=C(O)NCS | CC(C)CNC(=O)NCS | -67.8 | -67.9 |
| CC(C)CNC(O)=NCS | CC(C)CNC(=O)NCS | -62.9 | -62.5 |
| CC(C)CN=C(O)NCS(C)(=O)=O | CC(C)CNC(=O)NCS(C)(=O)=O | -72.2 | -74.0 |
| CC(C)CNC(O)=NCS(C)(=O)=O | CC(C)CNC(=O)NCS(C)(=O)=O | -54.1 | -56.2 |
| CC(C)CN=C(O)NCc1ccccc1 | CC(C)CNC(=O)NCc1ccccc1 | -71.6 | -72.3 |
| CC(C)CNC(O)=NCc1ccccc1 | CC(C)CNC(=O)NCc1ccccc1 | -68.7 | -68.7 |
| CCCN=C(O)NC | CCCNC(=O)NC | -70.3 | -71.5 |
| CCCNC(O)=NC | CCCNC(=O)NC | -71.5 | -72.0 |
| CCCN=C(O)NCC | CCCNC(=O)NCC | -70.9 | -71.5 |
| CCCNC(O)=NCC | CCCNC(=O)NCC | -72.2 | -71.3 |
| CCCN=C(O)NC=C(O)OC | CCCNC(=O)NCC(=O)OC | -162.8 | -165.2 |
| CCCNC(O)=NCC(=O)OC | CCCNC(=O)NCC(=O)OC | -61.0 | -64.6 |
| CCCNC(O)=NC=C(O)OC | CCCNC(=O)NCC(=O)OC | -157.7 | -160.0 |
| CCCN=C(O)NCC(=O)OC | CCCNC(=O)NCC(=O)OC | -72.2 | -72.5 |